## Proton affinity by substituent (computed, gas phase, 298.15 K, ±1.9 kJ/mol)

| substituent | molecule | product | proton affinity (kJ/mol) |
| --- | --- | --- | --- |
| fluoro | CC(C)CC(N)CF | CC(C)CC([NH3+])CF | 917.9 |
| ethynyl | C#CCC(N)CC(C)C | C#CCC([NH3+])CC(C)C | 936.7 |
| methylsulfonyl | CC(C)CC(N)CS(C)(=O)=O | CC(C)CC([NH3+])CS(C)(=O)=O | 947.4 |
| benzyl | CC(C)CC(N)CCc1ccccc1 | CC(C)CC([NH3+])CCc1ccccc1 | 967.6 |
| acetamido | CC(=O)NCC(N)CC(C)C | CC(=O)NCC([NH3+])CC(C)C | 985.3 |